# Conformers (computed, gas phase, atoms numbered as in the SMILES, hydrogens last, machine-learned potential, ±0.4 kJ/mol)

## CC(C)[C@H]1CC(F)(F)S[C@H](/N=C/[C@H]2CCCNC[C@@H]3CC[C@@H]32)O1

conformer: shape | energy above the lowest (kJ/mol)
1: C1-C2-C4-C5 -180°; S9-C10-N11-C12 23°; N11-C12-C13-C14 -115°; C2 on C4 equatorial; F7 on C6 equatorial; F8 on C6 axial; N11 on C10 axial | 0.00
2: C1-C2-C4-C5 178°; S9-C10-N11-C12 108°; N11-C12-C13-C14 128° | 2.36
3: C1-C2-C4-C5 179°; S9-C10-N11-C12 103°; N11-C12-C13-C14 -117° | 2.63
4: C1-C2-C4-C5 60°; S9-C10-N11-C12 101°; N11-C12-C13-C14 119° | 6.81
5: C1-C2-C4-C5 58°; S9-C10-N11-C12 -120°; N11-C12-C13-C14 -118° | 17.80

## C=C(CN)c1onnc1O

1: C1-C2-C3-N4 -123°; C2-C3-N4-H15 177°; C1-C2-C5-O6 -10°; N8-C9-O10-H17 161°; hydrogen bond O10-H···N4 1.76 Å | 0.00
2: C1-C2-C3-N4 -110°; C2-C3-N4-H15 50°; C1-C2-C5-O6 1°; N8-C9-O10-H17 -2° | 22.96
3: C1-C2-C3-N4 -113°; C2-C3-N4-H15 53°; C1-C2-C5-O6 -175°; N8-C9-O10-H17 -1° | 24.29
4: C1-C2-C3-N4 4°; C2-C3-N4-H15 -170°; C1-C2-C5-O6 177°; N8-C9-O10-H17 0° | 26.27
5: C1-C2-C3-N4 0°; C2-C3-N4-H15 -60°; C1-C2-C5-O6 0°; N8-C9-O10-H17 1° | 27.05

17
C=C(CN)c1onnc1O conformer 1, 0.00 kJ/mol
C -0.05 1.18 -1.86
C 0.15 0.49 -0.73
C 1.10 -0.68 -0.69
N 0.41 -1.90 -0.24
C -0.50 0.86 0.52
O -1.15 2.04 0.59
N -1.66 2.15 1.90
N -1.35 1.11 2.54
C -0.62 0.26 1.74
O -0.20 -0.91 2.21
H -0.71 2.03 -1.88
H 0.45 0.89 -2.77
H 1.55 -0.79 -1.68
H 1.90 -0.48 0.03
H 1.05 -2.69 -0.26
H -0.36 -2.12 -0.86
H 0.01 -1.46 1.42

17
C=C(CN)c1onnc1O conformer 2, 22.96 kJ/mol
C -1.38 -1.33 1.21
C -0.42 -0.60 0.64
C 0.62 0.14 1.46
N 0.50 1.60 1.44
C -0.34 -0.46 -0.80
O -1.25 -1.05 -1.60
N -0.92 -0.77 -2.92
N 0.13 -0.05 -2.93
C 0.53 0.17 -1.65
O 1.62 0.91 -1.36
H -2.13 -1.84 0.63
H -1.42 -1.43 2.28
H 0.54 -0.21 2.49
H 1.62 -0.11 1.11
H -0.45 1.87 1.66
H 0.74 1.96 0.53
H 2.01 1.19 -2.19

17
C=C(CN)c1onnc1O conformer 3, 24.29 kJ/mol
C 1.07 0.08 1.57
C 0.14 -0.31 0.70
C -0.42 -1.71 0.68
N -0.08 -2.50 -0.50
C -0.36 0.61 -0.31
O -1.37 0.23 -1.12
N -1.65 1.29 -1.99
N -0.85 2.24 -1.71
C -0.04 1.88 -0.69
O 0.90 2.70 -0.19
H 1.48 1.09 1.57
H 1.44 -0.61 2.32
H -1.51 -1.68 0.76
H -0.05 -2.23 1.56
H 0.92 -2.50 -0.65
H -0.51 -2.10 -1.32
H 0.88 3.52 -0.69

17
C=C(CN)c1onnc1O conformer 4, 26.27 kJ/mol
C 1.38 0.86 -0.30
C 0.45 -0.07 -0.07
C 0.76 -1.52 0.21
N 2.19 -1.76 0.30
C -0.96 0.29 -0.07
O -1.89 -0.68 0.10
N -3.15 -0.08 0.04
N -2.99 1.16 -0.16
C -1.66 1.45 -0.24
O -1.19 2.69 -0.45
H 1.11 1.89 -0.49
H 2.42 0.58 -0.31
H 0.20 -1.82 1.11
H 0.35 -2.12 -0.60
H 2.37 -2.75 0.31
H 2.56 -1.38 1.16
H -1.95 3.27 -0.53

## CCC/N=C\CCN

1: C1-C2-C3-N4 -65°; C2-C3-N4-C5 149°; N4-C5-C6-C7 -106°; C5-C6-C7-N8 66°; C6-C7-N8-H21 -65° | 0.00
2: C1-C2-C3-N4 180°; C2-C3-N4-C5 178°; N4-C5-C6-C7 -110°; C5-C6-C7-N8 65°; C6-C7-N8-H21 178° | 2.55
3: C1-C2-C3-N4 65°; C2-C3-N4-C5 -175°; N4-C5-C6-C7 -177°; C5-C6-C7-N8 63°; C6-C7-N8-H21 -175° | 3.46
4: C1-C2-C3-N4 68°; C2-C3-N4-C5 -113°; N4-C5-C6-C7 -90°; C5-C6-C7-N8 -175°; C6-C7-N8-H21 -66° | 4.92

## NS(=O)(=O)[C@@]12CCC[C@@H]1CCC2

1: H13-N1-S2-O3 -6°; N1-S2-C5-C6 69° | 0.00
2: H13-N1-S2-O3 127°; N1-S2-C5-C6 -172° | 1.22
3: H13-N1-S2-O3 0°; N1-S2-C5-C6 62° | 6.25
4: H13-N1-S2-O3 4°; N1-S2-C5-C6 -177° | 7.49

## CSc1cnc(O)cc1CSc1nncn1C(F)F

1: C1-S2-C3-C4 -82°; N5-C6-O7-H24 0°; C8-C9-C10-S11 94°; C9-C10-S11-C12 -63°; C10-S11-C12-N13 -77° | 0.00
2: C1-S2-C3-C4 -89°; N5-C6-O7-H24 0°; C8-C9-C10-S11 -104°; C9-C10-S11-C12 77°; C10-S11-C12-N13 24° | 2.85
3: C1-S2-C3-C4 -89°; N5-C6-O7-H24 0°; C8-C9-C10-S11 -101°; C9-C10-S11-C12 71°; C10-S11-C12-N13 39° | 2.95
4: C1-S2-C3-C4 -77°; N5-C6-O7-H24 0°; C8-C9-C10-S11 105°; C9-C10-S11-C12 -74°; C10-S11-C12-N13 -27° | 3.34

## CN(CC(=O)O)c1ccc2cccnc2c1

1: C1-N2-C3-C4 -89°; N2-C3-C4-O5 -150°; C3-C4-O6-H22 -180°; C1-N2-C7-C8 169° | 0.00
2: C1-N2-C3-C4 -85°; N2-C3-C4-O5 -157°; C3-C4-O6-H22 180°; C1-N2-C7-C8 -19° | 1.28
3: C1-N2-C3-C4 -110°; N2-C3-C4-O5 180°; C3-C4-O6-H22 0°; C1-N2-C7-C8 179° | 1.36
4: C1-N2-C3-C4 75°; N2-C3-C4-O5 -156°; C3-C4-O6-H22 -5°; C1-N2-C7-C8 -66° | 6.15
5: C1-N2-C3-C4 124°; N2-C3-C4-O5 172°; C3-C4-O6-H22 3°; C1-N2-C7-C8 -14° | 6.39